## Bond dissociation enthalpies, calculated (gas phase, 298.15 K, machine-learned potential, ±2 kJ/mol)

### CCCC=NCCC

bond: radicals formed; bond dissociation enthalpy (kJ/mol)
C-H: [CH2]CCC=NCCC + [H]; 426
C-H: [CH2]CCN=CCCC + [H]; 424
C-H: C[CH]CN=CCCC + [H]; 416
C-H: C[CH]CC=NCCC + [H]; 414
C-H: CCC[C]=NCCC + [H]; 404
C-C: [CH2]CN=CCCC + [CH3]; 378
C-C: [CH2]CC + [CH]=NCCC; 375
C-C: [CH3] + [CH2]CC=NCCC; 375
C-H: CC[CH]C=NCCC + [H]; 367
C-H: CC[CH]N=CCCC + [H]; 365
C-C: [CH2]N=CCCC + [CH2]C; 326
C-C: [CH2]C + [CH2]C=NCCC; 324
C-N: CCCC=[N] + [CH2]CC; 314

### CCCC=NCCc1ccccc1

C-H: CCCC=NCCc1cc[c]cc1 + [H]; 472
C-H: CCCC=NCCc1c[c]ccc1 + [H]; 471
C-H: CCCC=NCCc1[c]cccc1 + [H]; 470
C-C: [CH2]CN=CCCC + [c]1ccccc1; 439
C-H: [CH2]CCC=NCCc1ccccc1 + [H]; 424
C-H: C[CH]CC=NCCc1ccccc1 + [H]; 413
C-H: CCC[C]=NCCc1ccccc1 + [H]; 405
C-C: [CH2]CC + [CH]=NCCc1ccccc1; 382
C-H: CCCC=NC[CH]c1ccccc1 + [H]; 380
C-C: [CH3] + [CH2]CC=NCCc1ccccc1; 376
C-H: CCCC=N[CH]Cc1ccccc1 + [H]; 371
C-H: CC[CH]C=NCCc1ccccc1 + [H]; 367
C-C: [CH2]C + [CH2]C=NCCc1ccccc1; 328
C-N: CCCC=[N] + [CH2]Cc1ccccc1; 322
C-C: [CH2]N=CCCC + [CH2]c1ccccc1; 284

### CCCC=NCOC(C)=O

C-H: [CH2]CCC=NCOC(C)=O + [H]; 425
C-H: C[CH]CC=NCOC(C)=O + [H]; 414
C-H: [CH2]C(=O)OCN=CCCC + [H]; 412
C-O: CCCC=NC[O] + C[C]=O; 411
C-H: CCC[C]=NCOC(C)=O + [H]; 407
C-C: CCCC=NCO[C]=O + [CH3]; 393
C-C: [CH2]CC + [CH]=NCOC(C)=O; 386
C-C: [CH3] + [CH2]CC=NCOC(C)=O; 377
C-H: CC[CH]C=NCOC(C)=O + [H]; 367
C-H: CCCC=N[CH]OC(C)=O + [H]; 357
C-O: [CH2]N=CCCC + CC([O])=O; 332
C-C: [CH2]C + [CH2]C=NCOC(C)=O; 330
C-N: CCCC=[N] + [CH2]OC(C)=O; 319

### CCCC=NCS

C-H: [CH2]CCC=NCS + [H]; 424
C-H: C[CH]CC=NCS + [H]; 413
C-H: CCC[C]=NCS + [H]; 407
C-C: [CH2]CC + [CH]=NCS; 381
C-C: [CH3] + [CH2]CC=NCS; 377
C-H: CC[CH]C=NCS + [H]; 366
S-H: CCCC=NC[S] + [H]; 365
C-H: CCCC=N[CH]S + [H]; 346
C-C: [CH2]C + [CH2]C=NCS; 325
C-N: CCCC=[N] + [CH2]S; 286
C-S: [CH2]N=CCCC + [SH]; 264

### CCCC=NCSC

C-H: [CH2]CCC=NCSC + [H]; 424
C-H: C[CH]CC=NCSC + [H]; 416
C-H: CCC[C]=NCSC + [H]; 406
C-H: [CH2]SCN=CCCC + [H]; 395
C-C: [CH2]CC + [CH]=NCSC; 381
C-C: [CH3] + [CH2]CC=NCSC; 376
C-H: CC[CH]C=NCSC + [H]; 365
C-H: CCCC=N[CH]SC + [H]; 341
C-C: [CH2]C + [CH2]C=NCSC; 325
C-S: CCCC=NC[S] + [CH3]; 311
C-N: CCCC=[N] + [CH2]SC; 282
C-S: [CH2]N=CCCC + C[S]; 259

### CCCC=NC[N+](=O)[O-]

C-H: [CH2]CCC=NC[N+](=O)[O-] + [H]; 425
C-H: C[CH]CC=NC[N+](=O)[O-] + [H]; 413
C-H: CCC[C]=NC[N+](=O)[O-] + [H]; 410
C-C: [CH2]CC + [CH]=NC[N+](=O)[O-]; 389
C-C: [CH3] + [CH2]CC=NC[N+](=O)[O-]; 379
C-H: CC[CH]C=NC[N+](=O)[O-] + [H]; 368
C-H: CCCC=N[CH][N+](=O)[O-] + [H]; 363
C-C: [CH2]C + [CH2]C=NC[N+](=O)[O-]; 331
C-N: CCCC=[N] + [CH2][N+](=O)[O-]; 310
C-N: [CH2]N=CCCC + O=[N+][O-]; 204